Computed reaction energies (isolated molecules, 298.15 K, ±0.6 kcal/mol)

reaction: type; reaction enthalpy (kcal/mol); Gibbs energy of reaction (kcal/mol)
OCc1ccc(CO)s1 = O=Cc1ccc(CO)s1 + hydrogen, [H][H]: loss of hydrogen from the alcohol; 14.0; 5.8
OCc1ccc(CO)s1 + chlorine, ClCl = OCc1ccc(C(O)Cl)s1 + hydrogen chloride, Cl: chlorination of a saturated carbon; -31.5; -30.6
Oc1ccc(-c2ccccc2)s1 + nitric acid, O[N+](=O)[O-] = O=[N+]([O-])c1ccc(-c2ccc(O)s2)cc1 + water, O: nitration of the aromatic ring with nitric acid; -31.0; -29.5
Oc1ccc(-c2ccccc2)s1 + nitric acid, O[N+](=O)[O-] = O=[N+]([O-])c1cc(-c2ccccc2)sc1O + water, O: nitration of the aromatic ring with nitric acid; -36.2; -33.8
Oc1ccc(Br)s1 + nitric acid, O[N+](=O)[O-] = O=[N+]([O-])c1cc(Br)sc1O + water, O: nitration of the aromatic ring with nitric acid; -34.8; -32.6
Oc1ccc(Br)s1 + chlorine, ClCl = Oc1cc(Cl)c(Br)s1 + hydrogen chloride, Cl: chlorination of the aromatic ring; -27.1; -26.7